# Bond dissociation enthalpies of CC(=O)NC1CCC(Br)NCO1, calculated (isolated molecules, 298.15 K, some bonds left out, machine-learned potential, ±0.5 kcal/mol)

| bond | radicals formed | bond dissociation enthalpy (kcal/mol) |
| --- | --- | --- |
| N-H | CC(=O)[N]C1CCC(Br)NCO1 + hydrogen atom ([H]) | 109.1 |
| C-H | CC(=O)NC1[CH]CC(Br)NCO1 + hydrogen atom ([H]) | 100.6 |
| N-H | CC(=O)NC1CCC(Br)[N]CO1 + hydrogen atom ([H]) | 99.4 |
| C-H | [CH2]C(=O)NC1CCC(Br)NCO1 + hydrogen atom ([H]) | 98.5 |
| C-N | acetyl radical (C[C]=O) + [NH]C1CCC(Br)NCO1 | 95.6 |
| C-N | CC([NH])=O + BrC1CC[CH]OCN1 | 95.4 |
| C-H | CC(=O)NC1CCC(Br)N[CH]O1 + hydrogen atom ([H]) | 95.1 |
| C-H | CC(=O)NC1CC[C](Br)NCO1 + hydrogen atom ([H]) | 93.5 |
| C-H | CC(=O)N[C]1CCC(Br)NCO1 + hydrogen atom ([H]) | 93.2 |
| C-C | methyl radical ([CH3]) + O=[C]NC1CCC(Br)NCO1 | 89.0 |